**Calculated reaction enthalpies from bond strengths (gas phase, 298.15 K, bond dissociation enthalpies in kcal/mol, from a machine-learned potential, ±0.6 kcal/mol)**

Cc1ccc(C(Cl)CCO)cc1 + ammonia (N) → Cc1ccc(C(N)CCO)cc1 + hydrogen chloride (Cl): ΔH 0.8 kcal/mol
  broken: C-Cl in Cc1ccc(C(Cl)CCO)cc1 72.4, N-H in ammonia (N) 107.2
  formed: C-N in Cc1ccc(C(N)CCO)cc1 75.8, Cl-H in hydrogen chloride (Cl) 103.0